**Deprotonation enthalpy by substituent, computed (isolated molecules, 298.15 K, from a machine-learned potential, ±2 kJ/mol)**

substituent: molecule | product | deprotonation enthalpy (kJ/mol)
methylsulfinyl: CS(=O)CSC(=O)CN | CS(=O)CSC(=O)[CH-]N | 1444
methoxy: COCSC(=O)CN | COCSC(=O)[CH-]N | 1487
4-aminophenyl: NCC(=O)SCc1ccc(N)cc1 | N[CH-]C(=O)SCc1ccc(N)cc1 | 1494
cyclopropyl: NCC(=O)SCC1CC1 | N[CH-]C(=O)SCC1CC1 | 1500
H: CSC(=O)CN | CSC(=O)[CH-]N | 1511